Vibrations, computed (isolated molecules, harmonic):

C[Si](C)(C)[C@H]1CCCC[C@@](O)(C[N+](=O)[O-])N1, C10H22N2O3Si

Vibrational wavenumbers, cm⁻¹: 26, 38, 54, 67, 88, 124, 134, 154, 155, 159, 168, 185, 200, 214, 219, 269, 272, 298, 313, 344, 367, 398, 429, 457, 506, 520, 534, 573, 614, 644, 680, 696, 700, 719, 737, 742, 770, 788, 812, 834, 861, 862, 870, 872, 918, 927, 940, 966, 975, 1023, 1069, 1084, 1107, 1117, 1150, 1173, 1207, 1224, 1271, 1284, 1290, 1292, 1294, 1299, 1320, 1332, 1340, 1375, 1387, 1393, 1398, 1409, 1415, 1458, 1459, 1461, 1463, 1469, 1472, 1475, 1479, 1487, 1493, 1503, 1548, 1614, 2965, 3013, 3019, 3022, 3026, 3028, 3033, 3047, 3060, 3071, 3079, 3092, 3096, 3101, 3107, 3108, 3110, 3111, 3114, 3178, 3522, 3774
Zero-point energy: 852.4 kJ/mol
Entropy at 298.15 K (vibrations below 60 cm^-1 counted as 60): 586.1 J/(mol K)
Rotational constants (GHz): 0.586, 0.368, 0.283

C[Si](C)(C)[C@H]1CCCC[C@H]1Br, C9H19BrSi

Vibrational wavenumbers, cm⁻¹: 45, 84, 100, 131, 141, 151, 168, 176, 180, 199, 208, 219, 269, 295, 335, 361, 456, 481, 499, 626, 661, 679, 697, 700, 707, 763, 776, 825, 845, 862, 864, 874, 901, 918, 922, 1018, 1053, 1065, 1077, 1102, 1160, 1187, 1211, 1223, 1286, 1286, 1290, 1294, 1302, 1328, 1343, 1370, 1383, 1392, 1395, 1457, 1461, 1463, 1469, 1473, 1478, 1480, 1488, 1493, 1505, 2949, 3010, 3015, 3024, 3024, 3026, 3029, 3040, 3068, 3076, 3087, 3090, 3103, 3105, 3106, 3107, 3108, 3113, 3130
Zero-point energy: 687.0 kJ/mol
Entropy at 298.15 K (vibrations below 60 cm^-1 counted as 60): 500.3 J/(mol K)
Rotational constants (GHz): 0.871, 0.569, 0.428

C[Si](C)(C)[C@H]1CCCC[C@H]2CC[C@]21C[C@@H](O)B(O)O, C14H29BO3Si

Vibrational wavenumbers, cm⁻¹: 27, 38, 55, 63, 78, 102, 130, 138, 142, 168, 171, 183, 189, 194, 210, 219, 227, 233, 242, 247, 276, 282, 300, 331, 359, 365, 375, 397, 440, 479, 496, 511, 523, 550, 621, 633, 661, 681, 692, 695, 701, 712, 744, 764, 768, 786, 822, 836, 852, 856, 860, 866, 882, 900, 917, 934, 950, 963, 977, 998, 1018, 1022, 1044, 1060, 1064, 1082, 1094, 1124, 1139, 1149, 1177, 1192, 1216, 1225, 1232, 1243, 1254, 1266, 1273, 1278, 1285, 1288, 1293, 1297, 1309, 1323, 1348, 1354, 1362, 1384, 1393, 1395, 1401, 1405, 1408, 1457, 1461, 1461, 1462, 1470, 1472, 1474, 1478, 1484, 1487, 1489, 1495, 1501, 1506, 2987, 2990, 3004, 3011, 3020, 3021, 3022, 3022, 3023, 3025, 3025, 3041, 3057, 3061, 3063, 3064, 3067, 3074, 3098, 3101, 3103, 3108, 3111, 3114, 3119, 3127, 3809, 3834, 3891
Zero-point energy: 1106.0 kJ/mol
Entropy at 298.15 K (vibrations below 60 cm^-1 counted as 60): 646.6 J/(mol K)
Rotational constants (GHz): 0.470, 0.236, 0.210